Torsional profiles (computed, gas phase, the rest relaxed at each angle, atoms numbered as in the SMILES, hydrogens last, ±0.4 kJ/mol):

Nc1cccc([N+](=O)[O-])c1

C5-C6-N7-O8 angle (degrees)  torsional energy (kJ/mol)
0                            0
60                           15
120                          15
180                          0
240                          15
300                          15

CC(=N)C(=O)O

C1-C2-C4-O5 angle (degrees)  torsional energy (kJ/mol)
0                            1
60                           15
120                          15
180                          0
240                          15
300                          15

N#CCc1ccc(C(F)(F)F)cc1

C6-C7-C8-F9 angle (degrees)  torsional energy (kJ/mol)
0                            0
60                           0
120                          0
180                          0
240                          0
300                          0

COc1ccc(OC)[nH]1

C5-C6-O7-C8 angle (degrees)  torsional energy (kJ/mol)
0                            0
60                           9
120                          12
180                          18
240                          12
300                          9

C=C[C@@H]1C[C@@H]1c1ccccc1

C4-C5-C6-C7 angle (degrees)  torsional energy (kJ/mol)
0                            0
60                           4
120                          9
180                          0
240                          4
300                          9

O=C1C[C@@H](C(=O)O)N1

C3-C4-C5-O6 angle (degrees)  torsional energy (kJ/mol)
0                            6
60                           4
120                          1
180                          9
240                          4
300                          5